**Enthalpies of homolysis of COCNS(=O)(=O)COC(C)=O (computed, isolated molecules, 298.15 K, machine-learned potential, ±2 kJ/mol)**

bond	radicals formed	enthalpy of homolysis (kJ/mol)
N-H	COC[N]S(=O)(=O)COC(C)=O + [H] (hydrogen atom)	447.0
C-H	COCNS(=O)(=O)[CH]OC(C)=O + [H] (hydrogen atom)	420.3
C-H	[CH2]C(=O)OCS(=O)(=O)NCOC + [H] (hydrogen atom)	418.9
C-O	COCNS(=O)(=O)C[O] + C[C]=O (acetyl radical)	416.1
C-C	COCNS(=O)(=O)CO[C]=O + [CH3] (methyl radical)	407.7
C-H	[CH2]OCNS(=O)(=O)COC(C)=O + [H] (hydrogen atom)	407.1
C-H	CO[CH]NS(=O)(=O)COC(C)=O + [H] (hydrogen atom)	402.9
C-N	[CH2]OC + CC(=O)OCS([NH])(=O)=O	387.4
C-O	[CH2]S(=O)(=O)NCOC + CC([O])=O	368.3
C-O	C[O] (methoxy radical) + [CH2]NS(=O)(=O)COC(C)=O	357.0
C-O	[CH3] (methyl radical) + CC(=O)OCS(=O)(=O)NC[O]	352.6
N-S	COC[NH] + CC(=O)OC[S](=O)=O	320.7
C-S	COCN[S](=O)=O + [CH2]OC(C)=O	299.1